**Acidities (calculated, gas phase, 298.15 K, ±2 kJ/mol)**

CC(C)CCC(=O)OO

ion formed	atom	deprotonation enthalpy (kJ/mol)
CC(C)CCC(=O)O[O-]	O	1482
CC(C)C[CH-]C(=O)OO	C	1497

CC(=O)CN=CC(C)C

ion formed	atom	deprotonation enthalpy (kJ/mol)
CC(=O)[CH-]N=CC(C)C	C	1478
[CH2-]C(=O)CN=CC(C)C	C	1521

CCCC(=O)C=CCO

ion formed	atom	deprotonation enthalpy (kJ/mol)
CC[CH-]C(=O)C=CCO	C	1465
CCCC(=O)C=CC[O-]	O	1523

C=CCNCC

ion formed	atom	deprotonation enthalpy (kJ/mol)
C=CC[N-]CC	N	1623